Computed conformers (gas phase, atoms numbered as in the SMILES, hydrogens last, machine-learned potential, ±0.4 kJ/mol)

CSCNC(=O)c1cccc(C=O)c1:

conformer	shape	ΔE (kJ/mol)
1	C1-S2-C3-N4 66°; S2-C3-N4-C5 -104°; C3-N4-C5-O6 -6°; N4-C5-C7-C8 -165°; C10-C11-C12-O13 179°	0.00
2	C1-S2-C3-N4 -66°; S2-C3-N4-C5 107°; C3-N4-C5-O6 7°; N4-C5-C7-C8 -158°; C10-C11-C12-O13 -180°	0.65
3	C1-S2-C3-N4 -67°; S2-C3-N4-C5 107°; C3-N4-C5-O6 8°; N4-C5-C7-C8 26°; C10-C11-C12-O13 -1°	2.13
4	C1-S2-C3-N4 65°; S2-C3-N4-C5 -103°; C3-N4-C5-O6 -8°; N4-C5-C7-C8 -22°; C10-C11-C12-O13 1°	2.15
5	C1-S2-C3-N4 -67°; S2-C3-N4-C5 103°; C3-N4-C5-O6 10°; N4-C5-C7-C8 -160°; C10-C11-C12-O13 1°	3.11

CSCS(=O)(=O)NCC(F)(F)F:

conformer	shape	ΔE (kJ/mol)
1	C1-S2-C3-S4 -81°; S2-C3-S4-O5 -169°; C3-S4-N7-C8 -88°; S4-N7-C8-C9 102°; N7-C8-C9-F10 176°	0.00
2	C1-S2-C3-S4 -83°; S2-C3-S4-O5 53°; C3-S4-N7-C8 101°; S4-N7-C8-C9 -153°; N7-C8-C9-F10 62°	4.55
3	C1-S2-C3-S4 -79°; S2-C3-S4-O5 58°; C3-S4-N7-C8 -69°; S4-N7-C8-C9 -152°; N7-C8-C9-F10 63°	4.77

Fc1cccc(CC(F)(F)F)c1:

conformer	shape	ΔE (kJ/mol)
1	C5-C6-C7-C8 -85°; C6-C7-C8-F9 -60°	0.00
2	C5-C6-C7-C8 0°; C6-C7-C8-F9 180°	8.41